**Computed bond dissociation enthalpy by substituent (isolated molecules, 298.15 K, from a machine-learned potential, ±2 kJ/mol)**

substituent: molecule, product, bond dissociation enthalpy (kJ/mol)
dimethylamino: CN(C)c1ccc(P(C)C)[nH]1, CN(C)C1=CC=C(P(C)C)[N]1 + [H], 318.6
methoxy: COc1ccc(P(C)C)[nH]1, COC1=CC=C(P(C)C)[N]1 + [H], 332.9
propargyl: C#CCc1ccc(P(C)C)[nH]1, C#CCC1=CC=C(P(C)C)[N]1 + [H], 375.7
oxiranyl: CP(C)c1ccc(C2CO2)[nH]1, CP(C)C1=CC=C(C2CO2)[N]1 + [H], 375.8
ethynyl: C#Cc1ccc(P(C)C)[nH]1, C#CC1=CC=C(P(C)C)[N]1 + [H], 378.4
H: CP(C)c1ccc[nH]1, CP(C)C1=CC=C[N]1 + [H], 385.2
silyl: CP(C)c1ccc([SiH3])[nH]1, CP(C)C1=CC=C([SiH3])[N]1 + [H], 393.0